## Bonds broken and formed, computed (isolated molecules, 298.15 K, bond dissociation enthalpies in kJ/mol, machine-learned potential, ±2 kJ/mol)

CN(CN)C(=O)CS + hydrogen sulfide, S -> O=C(S)CS + CNCN; broken C-N in CN(CN)C(=O)CS 379, S-H in hydrogen sulfide, S 380; formed C-S in O=C(S)CS 308, N-H in CNCN 392; ΔH 759 - 700 = 59 kJ/mol

COc1nc(C(=O)O)c[nH]1 + water, O -> hydrogen peroxide, OO + COc1nc(C=O)c[nH]1; broken O-C in COc1nc(C(=O)O)c[nH]1 460, O-H in water, O 496; formed O-O in hydrogen peroxide, OO 210, C-H in COc1nc(C=O)c[nH]1 383; ΔH 956 - 593 = 363 kJ/mol

NC(=O)C1CCC(Cc2ccccc2)CC1 + water, O -> O=C(O)C1CCC(Cc2ccccc2)CC1 + ammonia, N; broken C-N in NC(=O)C1CCC(Cc2ccccc2)CC1 411, O-H in water, O 496; formed C-O in O=C(O)C1CCC(Cc2ccccc2)CC1 457, N-H in ammonia, N 449; ΔH 907 - 906 = 1 kJ/mol